Computed tautomeric equilibria (isolated molecules, 298.15 K, machine-learned potential, ±0.03 eV)

tautomer A	tautomer B	ΔH (A to B) (eV)	ΔG (A to B) (eV)	B at equilibrium (%)
C=C(O)NN1CCN(C(F)(F)F)CC1	CC(=O)NN1CCN(C(F)(F)F)CC1	-0.921	-0.958	>99
CC(O)=NN1CCN(C(F)(F)F)CC1	CC(=O)NN1CCN(C(F)(F)F)CC1	-0.167	-0.198	>99